**Calculated conformers (gas phase, atoms numbered as in the SMILES, hydrogens last, from a machine-learned potential, ±0.1 kcal/mol)**

COOc1ncccc1C=O

| conformer | shape | energy above the lowest (kcal/mol) |
| --- | --- | --- |
| 1 | C1-O2-O3-C4 98°; O2-O3-C4-N5 -19°; C8-C9-C10-O11 -4° | 0.00 |
| 2 | C1-O2-O3-C4 97°; O2-O3-C4-N5 -129°; C8-C9-C10-O11 12° | 1.82 |
| 3 | C1-O2-O3-C4 -96°; O2-O3-C4-N5 9°; C8-C9-C10-O11 175° | 2.56 |

NCC(=O)SCCc1ccccc1

| conformer | shape | energy above the lowest (kcal/mol) |
| --- | --- | --- |
| 1 | H14-N1-C2-C3 58°; N1-C2-C3-O4 -1°; C2-C3-S5-C6 179°; C3-S5-C6-C7 -79°; S5-C6-C7-C8 178° | 0.00 |
| 2 | H14-N1-C2-C3 56°; N1-C2-C3-O4 -83°; C2-C3-S5-C6 -163°; C3-S5-C6-C7 101°; S5-C6-C7-C8 -56° | 0.32 |
| 3 | H14-N1-C2-C3 -56°; N1-C2-C3-O4 4°; C2-C3-S5-C6 -179°; C3-S5-C6-C7 81°; S5-C6-C7-C8 64° | 0.57 |
| 4 | H14-N1-C2-C3 -158°; N1-C2-C3-O4 27°; C2-C3-S5-C6 -173°; C3-S5-C6-C7 78°; S5-C6-C7-C8 -176° | 1.16 |
| 5 | H14-N1-C2-C3 159°; N1-C2-C3-O4 -29°; C2-C3-S5-C6 173°; C3-S5-C6-C7 -78°; S5-C6-C7-C8 -62° | 1.72 |

C#CC/C=C\N(C)CC(F)(F)F

| conformer | shape | energy above the lowest (kcal/mol) |
| --- | --- | --- |
| 1 | C2-C3-C4-C5 -101°; C4-C5-N6-C7 -168°; C5-N6-C8-C9 -141°; N6-C8-C9-F10 -61° | 0.00 |
| 2 | C2-C3-C4-C5 -96°; C4-C5-N6-C7 8°; C5-N6-C8-C9 85°; N6-C8-C9-F10 179° | 0.19 |
| 3 | C2-C3-C4-C5 65°; C4-C5-N6-C7 14°; C5-N6-C8-C9 85°; N6-C8-C9-F10 -61° | 1.14 |
| 4 | C2-C3-C4-C5 -139°; C4-C5-N6-C7 -7°; C5-N6-C8-C9 -84°; N6-C8-C9-F10 -179° | 1.27 |
| 5 | C2-C3-C4-C5 -94°; C4-C5-N6-C7 14°; C5-N6-C8-C9 -83°; N6-C8-C9-F10 180° | 1.55 |

COc1nnc(C[C@]2(O)CSCS[C@H]2N)c(Cl)n1

| conformer | shape | energy above the lowest (kcal/mol) |
| --- | --- | --- |
| 1 | C1-O2-C3-N4 -1°; N5-C6-C7-C8 87°; C6-C7-C8-O9 46°; C7-C8-O9-H24 -169°; S13-C14-N15-H30 66°; C7 on C8 equatorial; O9 on C8 axial; N15 on C14 equatorial | 0.00 |
| 2 | C1-O2-C3-N4 0°; N5-C6-C7-C8 -19°; C6-C7-C8-O9 -169°; C7-C8-O9-H24 -171°; S13-C14-N15-H30 64°; C7 on C8 equatorial; O9 on C8 axial; N15 on C14 equatorial | 0.65 |
| 3 | C1-O2-C3-N4 -180°; N5-C6-C7-C8 87°; C6-C7-C8-O9 47°; C7-C8-O9-H24 -168°; S13-C14-N15-H30 65°; C7 on C8 equatorial; O9 on C8 axial; N15 on C14 equatorial | 0.96 |
| 4 | C1-O2-C3-N4 -179°; N5-C6-C7-C8 -51°; C6-C7-C8-O9 -158°; C7-C8-O9-H24 -169°; S13-C14-N15-H30 67°; C7 on C8 equatorial; O9 on C8 axial; N15 on C14 equatorial | 1.34 |
| 5 | C1-O2-C3-N4 1°; N5-C6-C7-C8 -94°; C6-C7-C8-O9 -89°; C7-C8-O9-H24 -166°; S13-C14-N15-H30 63°; C7 on C8 equatorial; O9 on C8 axial; N15 on C14 equatorial | 3.08 |

COc1nnc(C[C@]2(O)CSCS[C@@H]2N)c(Cl)n1

| conformer | shape | energy above the lowest (kcal/mol) |
| --- | --- | --- |
| 1 | C1-O2-C3-N4 1°; N5-C6-C7-C8 -87°; C6-C7-C8-O9 -64°; C7-C8-O9-H24 -177°; S13-C14-N15-H30 40°; C7 on C8 equatorial; O9 on C8 axial; N15 on C14 axial | 0.00 |
| 2 | C1-O2-C3-N4 -180°; N5-C6-C7-C8 -86°; C6-C7-C8-O9 -62°; C7-C8-O9-H24 -177°; S13-C14-N15-H30 38°; C7 on C8 equatorial; O9 on C8 axial; N15 on C14 axial | 0.72 |
| 3 | C1-O2-C3-N4 0°; N5-C6-C7-C8 86°; C6-C7-C8-O9 43°; C7-C8-O9-H24 80°; S13-C14-N15-H30 -48°; C7 on C8 axial; O9 on C8 equatorial; N15 on C14 equatorial; hydrogen bond O9-H···N15 2.17 Å | 1.19 |
| 4 | C1-O2-C3-N4 0°; N5-C6-C7-C8 -79°; C6-C7-C8-O9 180°; C7-C8-O9-H24 -177°; S13-C14-N15-H30 -58°; C7 on C8 equatorial; O9 on C8 axial; N15 on C14 axial | 2.05 |

COC(=O)C/C=C/c1cccc(CN)c1

| conformer | shape | energy above the lowest (kcal/mol) |
| --- | --- | --- |
| 1 | C1-O2-C3-O4 -1°; O2-C3-C5-C6 160°; C3-C5-C6-C7 -128°; C6-C7-C8-C9 171°; C11-C12-C13-N14 -85° | 0.00 |
| 2 | C1-O2-C3-O4 1°; O2-C3-C5-C6 -156°; C3-C5-C6-C7 132°; C6-C7-C8-C9 14°; C11-C12-C13-N14 -141° | 0.01 |
| 3 | C1-O2-C3-O4 1°; O2-C3-C5-C6 -163°; C3-C5-C6-C7 129°; C6-C7-C8-C9 13°; C11-C12-C13-N14 -90° | 0.01 |
| 4 | C1-O2-C3-O4 -1°; O2-C3-C5-C6 163°; C3-C5-C6-C7 -130°; C6-C7-C8-C9 -9°; C11-C12-C13-N14 -89° | 0.02 |
| 5 | C1-O2-C3-O4 -1°; O2-C3-C5-C6 -119°; C3-C5-C6-C7 122°; C6-C7-C8-C9 -10°; C11-C12-C13-N14 144° | 0.25 |